## Computed geometry (gas phase, Å, at the energy minimum)

### CN(/C=C/c1cccs1)CC(F)(F)F, C9H10F3NS

Rotational constants (GHz): 1.397, 0.260, 0.241

24
C9H10F3NS
N 1.375 -0.155 -1.105
C -0.957 -0.287 1.849
H 2.013 -1.611 -2.437
F 1.183 2.324 -3.756
C 1.777 0.903 -1.986
F -0.369 1.835 -2.339
C 0.708 1.356 -2.964
S -0.800 1.257 2.609
H 2.638 0.591 -2.577
H -2.110 -2.068 2.227
H 2.061 1.779 -1.404
H 0.683 1.209 0.291
C 0.586 0.175 -0.021
C -0.219 -0.663 0.658
H 1.515 -2.210 -0.848
H -2.203 1.577 4.581
F 0.299 0.355 -3.753
H -3.161 -0.853 4.313
C -2.430 -0.406 3.657
C -1.950 0.859 3.821
C -1.862 -1.062 2.531
H 0.291 -1.724 -2.036
C 1.284 -1.496 -1.638
H -0.354 -1.684 0.329

### CN[C@]1(S)CCC[C@H](NC2CC2)CC1, C11H22N2S

Rotational constants (GHz): 1.423, 0.284, 0.267

36
C11H22N2S
H 1.021 0.218 1.065
H 0.679 2.427 0.406
H 3.058 2.329 -2.471
C 2.899 1.959 -1.454
S 0.955 1.186 -3.872
H -0.591 -0.790 3.830
C -2.058 -1.279 2.268
H -0.222 -2.445 -0.900
C 0.900 0.657 -2.070
H -2.224 -0.004 4.087
C 0.355 -0.774 -2.058
N -1.029 -1.705 1.360
C -0.090 1.655 -1.454
H 1.160 -1.601 -0.227
H 3.862 1.827 -0.966
C 0.189 -1.450 -0.702
H -1.641 -0.419 -0.208
N 2.179 0.695 -1.412
H -0.459 0.682 1.879
H 1.587 0.094 -4.321
C -0.715 -0.742 0.301
H -1.077 1.383 -1.830
C -0.121 1.763 0.075
C -2.302 -2.143 3.465
H 2.765 -0.044 -1.779
H 2.349 2.716 -0.899
H 1.023 -1.395 -2.662
C -1.651 -0.797 3.630
H -1.054 2.275 0.324
H -1.319 -2.574 0.929
H -0.602 -0.757 -2.582
H -3.319 -2.266 3.804
H -2.931 -0.800 1.828
H -1.668 -3.011 3.567
C -0.024 0.479 0.901
H 0.113 2.652 -1.851

### COC(=O)[C@]1(/C=N\O)C[C@H](OC)CC[C@@H]2CCCC[C@@H]21, C15H25NO4

Rotational constants (GHz): 0.375, 0.348, 0.233

45
C15H25NO4
H 1.499 -0.613 1.314
C -0.154 -1.685 -1.566
C -0.753 0.766 -2.144
C -0.026 -0.514 -2.540
H 0.558 2.042 4.069
C 0.890 -1.640 -0.444
H 2.051 -2.979 0.776
O -2.053 0.670 -2.720
C 1.265 2.504 3.385
H 0.942 3.519 3.169
H -3.152 2.078 -1.643
H 0.005 -2.612 -2.122
H -2.193 2.718 -2.995
C -2.794 1.868 -2.653
C 0.598 -0.638 0.689
O -0.828 2.155 1.867
H 1.184 4.202 -0.963
H -1.661 0.352 -0.265
H 0.228 -4.499 1.440
H 2.447 0.610 -0.659
H -0.240 1.620 -2.604
H 1.348 -3.733 -0.645
H -1.172 -1.741 -1.174
H -1.245 2.027 -0.490
H 2.265 2.500 3.804
H -0.422 -0.792 -3.516
H -3.649 1.749 -3.312
H 0.621 -2.471 2.801
N 1.901 2.484 -0.906
C -0.885 1.015 -0.645
H 1.829 -1.345 -0.923
C 0.382 0.833 0.212
C -0.545 -1.131 1.585
H 1.034 -0.293 -2.685
C -0.003 -3.515 1.032
O 1.353 1.748 2.173
C 1.638 1.308 -0.489
C -0.260 -2.517 2.153
H -0.908 -3.626 0.427
O 0.844 3.367 -0.633
H -0.714 -0.425 2.400
C 0.204 1.671 1.484
H -1.478 -1.175 1.020
C 1.146 -3.026 0.162
H -1.096 -2.839 2.774